# Electron affinities of radicals, calculated (gas phase, 298.15 K, from a machine-learned potential, ±2 kJ/mol)

| radical | anion | electron affinity (kJ/mol) |
| --- | --- | --- |
| [NH]CN1CCN(C2CC2)CC1 | [NH-]CN1CCN(C2CC2)CC1 | 108.0 |